Enthalpies of homolysis of CC(=O)CC(=O)OC(=O)Cc1ccc(N)cc1, calculated (isolated molecules, 298.15 K, ±3 kJ/mol)

bond,radicals formed,enthalpy of homolysis (kJ/mol)
C-C,C[C]=O (acetyl radical) + [CH2]C(=O)OC(=O)Cc1ccc(N)cc1,329.0
C-C,CC(=O)CC(=O)O[C]=O + [CH2]c1ccc(N)cc1,331.0
C-H,CC(=O)CC(=O)OC(=O)[CH]c1ccc(N)cc1 + [H] (hydrogen atom),345.5
C-C,[CH2]C(C)=O + Nc1ccc(CC(=O)O[C]=O)cc1,351.7
C-C,[CH3] (methyl radical) + Nc1ccc(CC(=O)OC(=O)C[C]=O)cc1,363.0
N-H,CC(=O)CC(=O)OC(=O)Cc1ccc([NH])cc1 + [H] (hydrogen atom),379.9
C-O,CC(=O)C[C]=O + Nc1ccc(CC([O])=O)cc1,380.4
C-O,CC(=O)CC([O])=O + Nc1ccc(C[C]=O)cc1,387.1
C-H,CC(=O)[CH]C(=O)OC(=O)Cc1ccc(N)cc1 + [H] (hydrogen atom),390.9
C-H,[CH2]C(=O)CC(=O)OC(=O)Cc1ccc(N)cc1 + [H] (hydrogen atom),400.4
C-C,[CH2]C(=O)OC(=O)CC(C)=O + Nc1cc[c]cc1,418.0
C-N,CC(=O)CC(=O)OC(=O)Cc1cc[c]cc1 + [NH2] (amino radical),436.4
C-H,CC(=O)CC(=O)OC(=O)Cc1[c]cc(N)cc1 + [H] (hydrogen atom),471.1
C-H,CC(=O)CC(=O)OC(=O)Cc1c[c]c(N)cc1 + [H] (hydrogen atom),474.0